Effects of one substituent, computed (isolated molecules)

Length of the C-C bond

substituent	molecule	length of the C-C bond (Å)
vinyl	C=CCC(=O)Nc1cccc(OC(C)=O)c1	1.526
ethynyl	C#CCC(=O)Nc1cccc(OC(C)=O)c1	1.530
methyl	CCC(=O)Nc1cccc(OC(C)=O)c1	1.518
amino	CC(=O)Oc1cccc(NC(=O)CN)c1	1.525
acetoxy	CC(=O)OCC(=O)Nc1cccc(OC(C)=O)c1	1.526
aminomethyl	CC(=O)Oc1cccc(NC(=O)CCN)c1	1.522
trifluoromethyl	CC(=O)Oc1cccc(NC(=O)CC(F)(F)F)c1	1.526
bromo	CC(=O)Oc1cccc(NC(=O)CBr)c1	1.521
dimethylamino	CC(=O)Oc1cccc(NC(=O)CN(C)C)c1	1.523
nitro	CC(=O)Oc1cccc(NC(=O)C[N+](=O)[O-])c1	1.533
mercapto	CC(=O)Oc1cccc(NC(=O)CS)c1	1.526
ethyl	CCCC(=O)Nc1cccc(OC(C)=O)c1	1.518
hydroxymethyl	CC(=O)Oc1cccc(NC(=O)CCO)c1	1.517
acetamido	CC(=O)NCC(=O)Nc1cccc(OC(C)=O)c1	1.528
acetyl	CC(=O)CC(=O)Nc1cccc(OC(C)=O)c1	1.526
hydroxy	CC(=O)Oc1cccc(NC(=O)CO)c1	1.518
H	CC(=O)Nc1cccc(OC(C)=O)c1	1.511
tert-butyl	CC(=O)Oc1cccc(NC(=O)CC(C)(C)C)c1	1.513
methylsulfonyl	CC(=O)Oc1cccc(NC(=O)CS(C)(=O)=O)c1	1.526
carbamoyl	CC(=O)Oc1cccc(NC(=O)CC(N)=O)c1	1.529

Length of the C=C bond

substituent	molecule	length of the C=C bond (Å)
chloro	CCC(Cl)=C=O	1.316
H	CCC=C=O	1.313
2-thienyl	CCC(=C=O)c1cccs1	1.319
4-pyridyl	CCC(=C=O)c1ccncc1	1.323
trifluoromethyl	CCC(=C=O)C(F)(F)F	1.319
carbamoyl	CCC(=C=O)C(N)=O	1.319
hydroxy	CCC(O)=C=O	1.321